Reaction enthalpies from bond strengths (calculated, isolated molecules, 298.15 K, bond dissociation enthalpies in kJ/mol, from a machine-learned potential, ±2 kJ/mol):

C#Cc1nc(SC)c[nH]1 + Br (hydrogen bromide) -> CSc1c[nH]c(Br)n1 + C#C (acetylene): ΔH 55 kJ/mol
  broken: C-C in C#Cc1nc(SC)c[nH]1 596, Br-H in Br (hydrogen bromide) 365
  formed: C-Br in CSc1c[nH]c(Br)n1 349, C-H in C#C (acetylene) 557

C=C(C)CC(=O)Cc1ccc(C#N)cc1 + Cl (hydrogen chloride) -> C=C(C)CC(=O)Cc1ccc(C#N)c(Cl)c1 + [H][H] (hydrogen): ΔH 71 kJ/mol
  broken: C-H in C=C(C)CC(=O)Cc1ccc(C#N)cc1 478, Cl-H in Cl (hydrogen chloride) 431
  formed: C-Cl in C=C(C)CC(=O)Cc1ccc(C#N)c(Cl)c1 403, H-H in [H][H] (hydrogen) 435

CN(C)c1ccc(F)cn1 + O (water) -> Oc1ccc(F)cn1 + CNC (dimethylamine): ΔH 24 kJ/mol
  broken: C-N in CN(C)c1ccc(F)cn1 401, O-H in O (water) 496
  formed: C-O in Oc1ccc(F)cn1 480, N-H in CNC (dimethylamine) 393

CC(C)(C)CC=CC(=O)CC=O + OO (hydrogen peroxide) -> O=CCC(=O)C=CO + CC(C)(C)CO: ΔH -254 kJ/mol
  broken: C-C in CC(C)(C)CC=CC(=O)CC=O 433, O-O in OO (hydrogen peroxide) 210
  formed: C-O in O=CCC(=O)C=CO 500, C-O in CC(C)(C)CO 397